Bond dissociation enthalpy by substituent, computed (gas phase, 298.15 K, ±2 kJ/mol)

substituent	molecule	product	bond dissociation enthalpy (kJ/mol)
dimethylamino	COc1cccc(CCN(C)C)c1	COc1[c]c(CCN(C)C)ccc1 + [H]	468.6
acetoxy	COc1cccc(CCOC(C)=O)c1	COc1[c]c(CCOC(C)=O)ccc1 + [H]	469.1
isopropyl	COc1cccc(CCC(C)C)c1	COc1[c]c(CCC(C)C)ccc1 + [H]	469.7
ethyl	CCCCc1cccc(OC)c1	CCCCc1[c]c(OC)ccc1 + [H]	470.1
methyl	CCCc1cccc(OC)c1	CCCc1[c]c(OC)ccc1 + [H]	470.1
vinyl	C=CCCc1cccc(OC)c1	C=CCCc1[c]c(OC)ccc1 + [H]	470.2
benzyl	COc1cccc(CCCc2ccccc2)c1	COc1[c]c(CCCc2ccccc2)ccc1 + [H]	470.3
hydroxymethyl	COc1cccc(CCCO)c1	COc1[c]c(CCCO)ccc1 + [H]	470.4
tert-butyl	COc1cccc(CCC(C)(C)C)c1	COc1[c]c(CCC(C)(C)C)ccc1 + [H]	470.4
phenyl	COc1cccc(CCc2ccccc2)c1	COc1[c]c(CCc2ccccc2)ccc1 + [H]	470.4
H	CCc1cccc(OC)c1	CCc1[c]c(OC)ccc1 + [H]	470.4
amino	COc1cccc(CCN)c1	COc1[c]c(CCN)ccc1 + [H]	470.8
ethynyl	C#CCCc1cccc(OC)c1	C#CCCc1[c]c(OC)ccc1 + [H]	470.8
cyclopropyl	COc1cccc(CCC2CC2)c1	COc1[c]c(CCC2CC2)ccc1 + [H]	470.8
mercapto	COc1cccc(CCS)c1	COc1[c]c(CCS)ccc1 + [H]	470.9
aminomethyl	COc1cccc(CCCN)c1	COc1[c]c(CCCN)ccc1 + [H]	471.0
hydroxy	COc1cccc(CCO)c1	COc1[c]c(CCO)ccc1 + [H]	471.0
acetamido	COc1cccc(CCNC(C)=O)c1	COc1[c]c(CCNC(C)=O)ccc1 + [H]	471.1
methoxy	COCCc1cccc(OC)c1	COCCc1[c]c(OC)ccc1 + [H]	471.3
fluoro	COc1cccc(CCF)c1	COc1[c]c(CCF)ccc1 + [H]	471.4
chloro	COc1cccc(CCCl)c1	COc1[c]c(CCCl)ccc1 + [H]	471.4
bromo	COc1cccc(CCBr)c1	COc1[c]c(CCBr)ccc1 + [H]	471.5
trifluoromethyl	COc1cccc(CCC(F)(F)F)c1	COc1[c]c(CCC(F)(F)F)ccc1 + [H]	471.5
cyano	COc1cccc(CCC#N)c1	COc1[c]c(CCC#N)ccc1 + [H]	471.6
methylthio	COc1cccc(CCSC)c1	COc1[c]c(CCSC)ccc1 + [H]	471.8
formyl	COc1cccc(CCC=O)c1	COc1[c]c(CCC=O)ccc1 + [H]	472.1
nitro	COc1cccc(CC[N+](=O)[O-])c1	COc1[c]c(CC[N+](=O)[O-])ccc1 + [H]	472.6
methoxycarbonyl	COC(=O)CCc1cccc(OC)c1	COC(=O)CCc1[c]c(OC)ccc1 + [H]	472.8
methylsulfonyl	COc1cccc(CCS(C)(=O)=O)c1	COc1[c]c(CCS(C)(=O)=O)ccc1 + [H]	473.1
acetyl	COc1cccc(CCC(C)=O)c1	COc1[c]c(CCC(C)=O)ccc1 + [H]	473.2
carboxy	COc1cccc(CCC(=O)O)c1	COc1[c]c(CCC(=O)O)ccc1 + [H]	473.2
carbamoyl	COc1cccc(CCC(N)=O)c1	COc1[c]c(CCC(N)=O)ccc1 + [H]	473.3

substituent	molecule	product	bond dissociation enthalpy (kJ/mol)
nitro	COCNC(=O)c1cccc([N+](=O)[O-])c1	CO[CH]NC(=O)c1cccc([N+](=O)[O-])c1 + [H]	392.9
cyano	COCNC(=O)c1cccc(C#N)c1	CO[CH]NC(=O)c1cccc(C#N)c1 + [H]	393.0
trifluoromethyl	COCNC(=O)c1cccc(C(F)(F)F)c1	CO[CH]NC(=O)c1cccc(C(F)(F)F)c1 + [H]	393.4
carboxy	COCNC(=O)c1cccc(C(=O)O)c1	CO[CH]NC(=O)c1cccc(C(=O)O)c1 + [H]	393.5
methoxycarbonyl	COCNC(=O)c1cccc(C(=O)OC)c1	CO[CH]NC(=O)c1cccc(C(=O)OC)c1 + [H]	393.5
acetyl	COCNC(=O)c1cccc(C(C)=O)c1	CO[CH]NC(=O)c1cccc(C(C)=O)c1 + [H]	393.5
carbamoyl	COCNC(=O)c1cccc(C(N)=O)c1	CO[CH]NC(=O)c1cccc(C(N)=O)c1 + [H]	393.6
methylsulfonyl	COCNC(=O)c1cccc(S(C)(=O)=O)c1	CO[CH]NC(=O)c1cccc(S(C)(=O)=O)c1 + [H]	393.7
fluoro	COCNC(=O)c1cccc(F)c1	CO[CH]NC(=O)c1cccc(F)c1 + [H]	393.7
chloro	COCNC(=O)c1cccc(Cl)c1	CO[CH]NC(=O)c1cccc(Cl)c1 + [H]	393.8
mercapto	COCNC(=O)c1cccc(S)c1	CO[CH]NC(=O)c1cccc(S)c1 + [H]	393.8
ethynyl	C#Cc1cccc(C(=O)NCOC)c1	C#Cc1cccc(C(=O)N[CH]OC)c1 + [H]	393.9
hydroxymethyl	COCNC(=O)c1cccc(CO)c1	CO[CH]NC(=O)c1cccc(CO)c1 + [H]	393.9
hydroxy	COCNC(=O)c1cccc(O)c1	CO[CH]NC(=O)c1cccc(O)c1 + [H]	393.9
vinyl	C=Cc1cccc(C(=O)NCOC)c1	C=Cc1cccc(C(=O)N[CH]OC)c1 + [H]	394.0
amino	COCNC(=O)c1cccc(N)c1	CO[CH]NC(=O)c1cccc(N)c1 + [H]	394.0
methyl	COCNC(=O)c1cccc(C)c1	CO[CH]NC(=O)c1cccc(C)c1 + [H]	394.0
phenyl	COCNC(=O)c1cccc(-c2ccccc2)c1	CO[CH]NC(=O)c1cccc(-c2ccccc2)c1 + [H]	394.0
dimethylamino	COCNC(=O)c1cccc(N(C)C)c1	CO[CH]NC(=O)c1cccc(N(C)C)c1 + [H]	394.0
acetoxy	COCNC(=O)c1cccc(OC(C)=O)c1	CO[CH]NC(=O)c1cccc(OC(C)=O)c1 + [H]	394.0
isopropyl	COCNC(=O)c1cccc(C(C)C)c1	CO[CH]NC(=O)c1cccc(C(C)C)c1 + [H]	394.0
methoxy	COCNC(=O)c1cccc(OC)c1	CO[CH]NC(=O)c1cccc(OC)c1 + [H]	394.1
ethyl	CCc1cccc(C(=O)NCOC)c1	CCc1cccc(C(=O)N[CH]OC)c1 + [H]	394.1
tert-butyl	COCNC(=O)c1cccc(C(C)(C)C)c1	CO[CH]NC(=O)c1cccc(C(C)(C)C)c1 + [H]	394.2
bromo	COCNC(=O)c1cccc(Br)c1	CO[CH]NC(=O)c1cccc(Br)c1 + [H]	394.2
H	COCNC(=O)c1ccccc1	CO[CH]NC(=O)c1ccccc1 + [H]	394.3
acetamido	COCNC(=O)c1cccc(NC(C)=O)c1	CO[CH]NC(=O)c1cccc(NC(C)=O)c1 + [H]	394.7
formyl	COCNC(=O)c1cccc(C=O)c1	CO[CH]NC(=O)c1cccc(C=O)c1 + [H]	394.8
aminomethyl	COCNC(=O)c1cccc(CN)c1	CO[CH]NC(=O)c1cccc(CN)c1 + [H]	394.9
cyclopropyl	COCNC(=O)c1cccc(C2CC2)c1	CO[CH]NC(=O)c1cccc(C2CC2)c1 + [H]	395.3
methylthio	COCNC(=O)c1cccc(SC)c1	CO[CH]NC(=O)c1cccc(SC)c1 + [H]	397.1